Relaxed molecules: computed positions (bohr); atoms in the order of the SMILES, hydrogens last

27
C11H11NO4
C -6.162 -0.641 5.496
O -6.133 0.588 3.121
C -4.088 0.179 1.627
C -2.040 -1.332 2.291
C -0.035 -1.619 0.606
C -0.039 -0.421 -1.731
C 2.146 -0.641 -3.506
C 3.925 -2.938 -3.208
O 3.656 -5.184 -3.117
N 6.015 -1.404 -3.041
C 4.610 0.948 -2.971
C 4.600 2.233 -0.436
O 5.447 1.361 1.481
O 3.482 4.507 -0.586
C -2.119 1.079 -2.369
C -4.121 1.382 -0.721
H -4.571 -0.045 6.664
H -7.918 -0.089 6.395
H -6.116 -2.691 5.272
H -1.975 -2.297 4.084
H 1.535 -2.815 1.139
H 1.540 -0.404 -5.459
H 7.726 -1.797 -2.305
H 5.099 2.300 -4.443
H 3.436 5.185 1.109
H -2.165 2.017 -4.186
H -5.735 2.535 -1.209

SMILES: COc1ccc([C@@H]2C(=O)N[C@@H]2C(=O)O)cc1

---

18
C6H7NO3S
C 3.451 -1.142 2.744
O 0.828 -1.761 2.555
N -0.473 0.260 1.538
C -1.604 1.945 3.125
O -2.958 3.637 2.403
O -0.973 1.539 5.551
C -0.929 0.117 -1.062
C -0.085 -1.779 -2.601
C -0.777 -1.356 -5.164
C -2.104 0.825 -5.485
S -2.562 2.418 -2.694
H 4.200 -0.625 0.898
H 3.728 0.386 4.093
H 4.356 -2.855 3.423
H -1.849 2.836 6.479
H 0.948 -3.395 -1.917
H -0.313 -2.632 -6.685
H -2.882 1.585 -7.204

SMILES: CON(C(=O)O)c1cccs1

---

17
C7H5Cl2NO2
O -5.864 -2.946 2.698
N -5.469 -1.471 0.967
O -7.100 -0.554 -0.387
C -2.834 -0.744 0.476
C -0.948 -1.736 2.009
C 1.530 -1.045 1.543
C 2.093 0.611 -0.430
C 4.768 1.375 -0.956
Cl 6.647 -1.285 -1.768
Cl 6.111 2.962 1.682
C 0.170 1.575 -1.937
C -2.329 0.900 -1.491
H -1.443 -3.010 3.519
H 3.037 -1.783 2.706
H 4.876 2.673 -2.536
H 0.614 2.857 -3.464
H -3.858 1.621 -2.628

SMILES: O=[N+]([O-])c1ccc(C(Cl)Cl)cc1

---

11
C3H4F3N
C 1.415 0.985 -2.070
C -0.546 -0.392 -0.576
N -2.301 -1.648 -1.613
C -0.284 -0.180 2.281
F -2.085 -1.444 3.501
F 1.944 -1.090 3.049
F -0.409 2.234 3.017
H 1.381 2.992 -1.618
H 3.293 0.274 -1.613
H 1.038 0.716 -4.065
H -3.450 -2.446 -0.291

SMILES: CC(=N)C(F)(F)F

---

33
C13H16O4
C 0.071 -7.811 9.049
O 0.038 -5.131 8.975
C -0.244 -4.027 6.690
C -0.251 -1.387 6.688
C -0.544 -0.085 4.444
C -0.823 -1.382 2.155
C -1.099 -0.077 -0.305
O -0.926 -1.269 -2.288
C -1.628 2.672 -0.313
C -1.032 4.216 -2.232
C 0.305 3.453 -4.634
O -1.369 2.079 -6.238
C 1.253 5.740 -6.079
C 2.614 5.044 -8.514
O 0.954 4.188 -10.422
C -0.788 -4.017 2.182
C -0.512 -5.349 4.422
H 1.643 -8.562 7.946
H 0.312 -8.312 11.021
H -1.702 -8.591 8.349
H -0.021 -0.408 8.463
H -0.521 1.957 4.477
H -2.579 3.448 1.320
H -1.561 6.189 -2.072
H 1.914 2.242 -4.153
H -1.670 0.509 -5.348
H -0.340 6.974 -6.526
H 2.541 6.787 -4.852
H 3.567 6.699 -9.277
H 4.065 3.621 -8.106
H -0.159 2.988 -9.619
H -0.987 -5.012 0.410
H -0.507 -7.387 4.386

SMILES: COc1ccc(C(=O)/C=C\[C@@H](O)CCO)cc1

---

27
C9H16O2
C -1.107 6.459 2.164
C -2.141 5.043 0.359
C -3.383 2.556 0.856
C -6.166 2.590 0.184
O -7.314 0.230 0.656
O -2.327 0.604 -0.694
C 0.062 -0.125 -0.039
C 1.154 -2.158 -1.036
C 3.784 -2.981 -0.381
C 3.763 -5.605 0.823
C 5.479 -2.962 -2.717
H -0.263 8.273 1.753
H -1.088 5.834 4.112
H -2.136 5.673 -1.590
H -3.172 2.028 2.844
H -7.135 3.982 1.345
H -6.366 3.136 -1.802
H -6.289 -1.015 -0.178
H 1.017 1.084 1.314
H 0.106 -3.286 -2.391
H 4.548 -1.638 0.992
H 2.620 -5.626 2.535
H 5.673 -6.207 1.306
H 2.973 -6.988 -0.488
H 4.747 -4.260 -4.143
H 7.391 -3.561 -2.238
H 5.572 -1.083 -3.551

SMILES: C=C[C@@H](CO)O/C=C/C(C)C